**Reaction enthalpies from bond strengths, calculated (gas phase, 298.15 K, bond dissociation enthalpies in kcal/mol, ±0.4 kcal/mol)**

CC(O)CCCN + OO → CC(O)CCC(N)O + O; broken C-H in CC(O)CCCN 93.9, O-O in OO 50.1; formed C-O in CC(O)CCC(N)O 94.1, H-O in O 118.6; ΔH 144.0 - 212.7 = -68.7 kcal/mol

CC(O)CCCl + [H][H] → OCCCCl + C; broken C-C in CC(O)CCCl 87.1, H-H in [H][H] 104.1; formed C-H in OCCCCl 95.0, C-H in C 104.7; ΔH 191.2 - 199.7 = -8.5 kcal/mol